Distorted molecules: calculated positions (Å) and forces (kcal/mol/Å, ±0.2); atoms in the order of the SMILES, hydrogens last

## CC#CC(CC(C)C)(OC)OC

Energy above the relaxed shape: 34.5 kcal/mol

atom,x (Å),y (Å),z (Å),Fx (kcal/mol/Å),Fy (kcal/mol/Å),Fz (kcal/mol/Å)
C1,-3.774,-1.178,-0.498,3.1,-51.4,1.2
C2,-2.421,-0.939,-0.069,89.7,16.2,27.3
C3,-1.274,-0.691,0.344,-66.5,-16.4,-27.6
C4,0.129,-0.398,0.748,-23.6,-5.6,-5.8
C5,1.034,-0.328,-0.483,-54.2,14.7,1.4
C6,0.696,0.637,-1.646,-68.9,-30.2,60.2
C7,0.756,2.111,-1.317,16.8,-55.3,160.0
C8,1.509,0.280,-2.781,37.3,-1.3,-55.7
O9,0.011,0.774,1.510,33.6,15.3,7.4
C10,1.306,1.247,2.072,-25.8,-22.5,-50.5
O11,0.652,-1.474,1.547,-2.0,20.5,-38.7
C12,-0.163,-1.752,2.623,28.8,-11.3,82.8
H13,-4.105,-2.229,-0.262,6.9,25.1,-0.8
H14,-4.395,-0.486,-0.031,-30.1,23.0,21.3
H15,-3.914,-1.060,-1.545,3.4,3.2,-22.4
H16,1.130,-1.340,-0.764,-6.9,-26.5,-22.8
H17,1.938,-0.156,-0.079,82.0,25.7,27.5
H18,-0.395,0.384,-1.822,22.6,8.9,-6.8
H19,0.450,2.621,-2.081,-34.4,74.2,-102.2
H20,1.782,2.384,-0.987,-13.0,1.5,-9.5
H21,0.034,2.364,-0.393,36.7,-13.8,-46.9
H22,1.219,0.879,-3.657,6.6,-1.0,3.1
H23,1.426,-0.761,-3.105,-1.2,0.4,6.3
H24,2.579,0.478,-2.567,-9.4,-1.8,-5.0
H25,1.934,1.692,1.280,-8.3,-1.7,6.3
H26,1.002,1.994,2.760,2.1,8.1,20.3
H27,1.804,0.362,2.435,6.1,2.9,16.4
H28,0.411,-2.597,3.175,-28.0,31.0,-16.7
H29,-1.173,-2.087,2.393,1.1,2.0,-6.4
H30,-0.200,-0.841,3.339,-4.3,-33.9,-23.8

## FCc1cc(CF)[nH]n1

Energy above the relaxed shape: 12.2 kcal/mol

atom,x (Å),y (Å),z (Å),Fx (kcal/mol/Å),Fy (kcal/mol/Å),Fz (kcal/mol/Å)
F1,-2.000,-0.298,2.645,4.0,-24.8,21.3
C2,-1.848,0.699,1.754,-46.3,18.1,-49.4
C3,-0.985,0.338,0.606,-14.9,-7.4,-15.8
C4,0.364,0.036,0.694,66.9,-1.5,-19.6
C5,0.797,-0.227,-0.629,-80.2,-4.9,-6.2
C6,2.065,-0.640,-1.298,-12.4,9.4,-7.9
F7,1.789,-1.071,-2.639,10.0,6.8,42.2
N8,-0.382,-0.109,-1.397,18.2,9.9,73.2
N9,-1.500,0.221,-0.652,51.5,-4.5,15.1
H10,-1.511,1.580,2.264,5.7,10.0,6.7
H11,-2.850,0.885,1.276,16.9,3.2,16.4
H12,1.074,0.111,1.562,-27.9,-4.1,-21.6
H13,2.575,-1.396,-0.689,-1.9,-1.9,-15.8
H14,2.657,0.264,-1.351,13.2,-2.4,-9.3
H15,-0.476,-0.312,-2.349,-2.9,-5.8,-29.2

## C/C(=C\C(C)(C)C)B(O)O

Energy above the relaxed shape: 105.6 kcal/mol

atom,x (Å),y (Å),z (Å),Fx (kcal/mol/Å),Fy (kcal/mol/Å),Fz (kcal/mol/Å)
C1,0.636,-1.880,0.877,59.3,60.5,-130.7
C2,-0.570,-1.237,0.079,62.3,30.3,-16.9
C3,-0.500,0.074,-0.349,-48.0,-38.4,16.9
C4,0.494,1.081,0.033,-11.9,94.1,-47.2
C5,1.827,0.995,-0.576,-18.9,-251.2,-48.9
C6,0.564,1.408,1.497,-66.4,115.1,27.9
C7,-0.001,2.381,-0.826,-41.1,-26.3,79.3
B8,-1.630,-2.238,-0.398,-28.4,47.8,0.3
O9,-2.713,-1.928,-1.198,11.3,89.8,-55.9
O10,-1.626,-3.395,0.245,-96.8,-96.2,-27.8
H11,1.197,-1.135,1.440,1.1,-6.0,-5.3
H12,0.273,-2.570,1.472,-37.1,-81.3,68.2
H13,1.454,-2.471,0.064,-55.1,40.8,53.8
H14,-1.392,0.620,-0.822,23.6,-35.9,8.4
H15,1.881,0.560,-1.690,-15.0,34.5,47.5
H16,2.479,1.679,-0.466,92.8,123.2,20.6
H17,2.325,0.017,-0.101,-10.5,43.6,-14.2
H18,1.178,2.489,1.658,-31.0,-73.0,-6.3
H19,-0.637,1.754,1.875,78.4,-25.5,-22.7
H20,0.868,0.634,2.160,10.8,-8.2,8.8
H21,0.005,2.117,-1.834,-4.2,-6.2,-36.9
H22,0.538,3.245,-0.629,41.4,31.4,3.9
H23,-0.984,2.694,-0.441,-4.8,-10.5,-12.8
H24,-2.639,-0.933,-1.700,-2.4,-101.2,54.7
H25,-2.545,-3.938,-0.105,90.8,48.9,35.5